## Calculated bond strengths (isolated molecules, 298.15 K, from a machine-learned potential, ±0.5 kcal/mol)

### C[SiH2]c1ccc(C)cc1

bond	radicals formed	bond dissociation enthalpy (kcal/mol)
C-H	C[SiH2]c1c[c]c(C)cc1 + hydrogen atom ([H])	112.2
C-H	C[SiH2]c1[c]cc(C)cc1 + hydrogen atom ([H])	110.8
C-C	C[SiH2]c1cc[c]cc1 + methyl radical ([CH3])	103.1
C-H	[CH2][SiH2]c1ccc(C)cc1 + hydrogen atom ([H])	101.5
C-Si	C[SiH2] + Cc1cc[c]cc1	100.3
Si-H	C[SiH]c1ccc(C)cc1 + hydrogen atom ([H])	91.4
C-H	[CH2]c1ccc([SiH2]C)cc1 + hydrogen atom ([H])	89.4
C-Si	methyl radical ([CH3]) + Cc1ccc([SiH2])cc1	88.2

### C[SiH2]c1ccc(Cl)cc1

bond	radicals formed	bond dissociation enthalpy (kcal/mol)
C-H	C[SiH2]c1c[c]c(Cl)cc1 + hydrogen atom ([H])	114.1
C-H	C[SiH2]c1[c]cc(Cl)cc1 + hydrogen atom ([H])	111.1
C-H	[CH2][SiH2]c1ccc(Cl)cc1 + hydrogen atom ([H])	101.5
C-Si	C[SiH2] + Clc1cc[c]cc1	100.7
C-Cl	C[SiH2]c1cc[c]cc1 + chlorine atom ([Cl])	96.9
Si-H	C[SiH]c1ccc(Cl)cc1 + hydrogen atom ([H])	91.5
C-Si	methyl radical ([CH3]) + [SiH2]c1ccc(Cl)cc1	88.5

### C[SiH2]c1ccc(F)cc1

bond	radicals formed	bond dissociation enthalpy (kcal/mol)
C-F	C[SiH2]c1cc[c]cc1 + fluorine atom ([F])	126.6
C-H	C[SiH2]c1c[c]c(F)cc1 + hydrogen atom ([H])	114.9
C-H	C[SiH2]c1[c]cc(F)cc1 + hydrogen atom ([H])	111.3
C-H	[CH2][SiH2]c1ccc(F)cc1 + hydrogen atom ([H])	101.6
C-Si	C[SiH2] + Fc1cc[c]cc1	101.0
Si-H	C[SiH]c1ccc(F)cc1 + hydrogen atom ([H])	91.6
C-Si	methyl radical ([CH3]) + Fc1ccc([SiH2])cc1	88.5

### C[SiH2]c1ccccc1

bond	radicals formed	bond dissociation enthalpy (kcal/mol)
C-H	C[SiH2]c1cc[c]cc1 + hydrogen atom ([H])	112.4
C-H	C[SiH2]c1c[c]ccc1 + hydrogen atom ([H])	112.3
C-H	C[SiH2]c1[c]cccc1 + hydrogen atom ([H])	110.9
C-H	[CH2][SiH2]c1ccccc1 + hydrogen atom ([H])	101.6
C-Si	C[SiH2] + phenyl radical ([c]1ccccc1)	99.7
Si-H	C[SiH]c1ccccc1 + hydrogen atom ([H])	91.5
C-Si	methyl radical ([CH3]) + [SiH2]c1ccccc1	88.3

### C[SiH2]c1cccs1

bond	radicals formed	bond dissociation enthalpy (kcal/mol)
C-H	C[SiH2]c1cc[c]s1 + hydrogen atom ([H])	117.4
C-H	C[SiH2]c1c[c]cs1 + hydrogen atom ([H])	115.4
C-H	C[SiH2]c1[c]ccs1 + hydrogen atom ([H])	114.5
C-Si	C[SiH2] + [c]1cccs1	108.8
C-H	[CH2][SiH2]c1cccs1 + hydrogen atom ([H])	101.5
Si-H	C[SiH]c1cccs1 + hydrogen atom ([H])	91.6
C-Si	methyl radical ([CH3]) + [SiH2]c1cccs1	88.8

### C[Si](C)(C)C[SiH2]F

bond	radicals formed	bond dissociation enthalpy (kcal/mol)
F-Si	C[Si](C)(C)C[SiH2] + fluorine atom ([F])	155.2
C-H	[CH2][Si](C)(C)C[SiH2]F + hydrogen atom ([H])	101.4
C-H	C[Si](C)(C)[CH][SiH2]F + hydrogen atom ([H])	100.1
C-Si	[CH2][Si](C)(C)C + F[SiH2]	94.5
Si-H	C[Si](C)(C)C[SiH]F + hydrogen atom ([H])	94.4
C-Si	C[Si](C)C + [CH2][SiH2]F	93.6
C-Si	methyl radical ([CH3]) + C[Si](C)C[SiH2]F	92.5